**Calculated reaction enthalpies from bond strengths (isolated molecules, 298.15 K, bond dissociation enthalpies in kJ/mol, ±3 kJ/mol)**

C#Cc1cccc2ccc(OC)cc12 + BrBr (bromine) -> C#CBr (bromoacetylene) + COc1ccc2cccc(Br)c2c1
Broken: C-C in C#Cc1cccc2ccc(OC)cc12 590, Br-Br in BrBr (bromine) 192
Formed: C-Br in C#CBr (bromoacetylene) 399, C-Br in COc1ccc2cccc(Br)c2c1 347
ΔH = 782 - 746 = 36 kJ/mol

C#Cc1cccc2ccc(SC)cc12 + ClCl (chlorine) -> Cl (hydrogen chloride) + C#Cc1cccc2ccc(SC)c(Cl)c12
Broken: H-C in C#Cc1cccc2ccc(SC)cc12 474, Cl-Cl in ClCl (chlorine) 242
Formed: H-Cl in Cl (hydrogen chloride) 431, C-Cl in C#Cc1cccc2ccc(SC)c(Cl)c12 365
ΔH = 716 - 796 = -80 kJ/mol